# Bond lengths and angles of CP(C)[C@@H]1CN[C@@](N)(Cl)C[C@@H]1C(=O)CB(O)O, calculated (isolated molecules, atoms numbered as in the SMILES, hydrogens last)

bond: length (Å)
C1-P2: 1.840
P2-C3: 1.837
P2-C4: 1.886
C4-C5: 1.525
C5-N6: 1.462
N6-C7: 1.419
C7-N8: 1.438
C7-Cl9: 1.865
C7-C10: 1.519
C10-C11: 1.528
C11-C12: 1.513
C12=O13: 1.221
C12-C14: 1.506
C14-B15: 1.588
B15-O16: 1.362
B15-O17: 1.353
C11-C4: 1.535

angle: value (degrees)
C1-P2-C3: 97.2
C1-P2-C4: 103.0
C3-P2-C4: 100.2
P2-C4-C5: 114.4
P2-C4-C11: 111.3
C5-C4-C11: 106.8
C4-C5-N6: 110.2
C5-N6-C7: 116.1
N6-C7-N8: 113.4
N6-C7-Cl9: 110.9
N6-C7-C10: 110.6
N8-C7-Cl9: 104.1
N8-C7-C10: 110.2
Cl9-C7-C10: 107.3